A distorted molecule: calculated positions (bohr) and forces (hartree/bohr, ±0.00018); atoms in the order of the SMILES, hydrogens last

OC[C@@H](CC(F)(F)F)c1ccc(F)cc1:

Energy above the relaxed shape: 0.3070 hartree

atom x y z Fx Fy Fz
O1 3.712 -2.515 3.176 0.0781 -0.0214 -0.1085
C2 1.809 -0.969 3.691 -0.1229 -0.1666 0.0554
C3 -0.609 -0.970 1.998 0.0657 -0.0862 -0.0196
C4 -2.657 0.487 2.935 -0.0317 -0.0290 0.0921
C5 -5.053 0.327 1.424 0.0375 0.0037 0.0826
F6 -5.959 -2.000 1.302 -0.0043 -0.0030 -0.0214
F7 -6.684 1.671 2.813 -0.0270 0.0109 -0.0148
F8 -4.534 1.393 -0.688 -0.0285 0.0091 -0.0528
C9 0.195 -0.190 -0.493 0.0837 0.0203 -0.1500
C10 0.381 -1.916 -2.798 -0.0142 0.0226 0.0917
C11 1.408 -1.360 -5.079 0.0323 0.2641 0.1946
C12 2.352 1.373 -5.517 -0.1014 -0.0980 0.2336
F13 3.038 2.002 -7.545 0.0588 0.0578 -0.1613
C14 2.165 3.182 -3.249 -0.0245 -0.1788 -0.1834
C15 1.658 2.358 -1.126 -0.1318 -0.1178 0.2286
H16 4.483 -2.051 1.351 -0.0276 -0.0165 0.0642
H17 2.337 0.629 4.115 0.0528 0.1762 0.0395
H18 1.225 -2.027 5.690 -0.0013 0.0373 -0.0407
H19 -0.963 -3.118 1.788 -0.0069 0.0320 0.0065
H20 -3.043 -0.230 5.074 0.0023 0.0197 -0.0492
H21 -2.044 2.383 3.068 -0.0035 0.0258 0.0014
H22 -0.228 -3.826 -2.498 -0.0084 -0.0083 0.0011
H23 1.426 -2.234 -6.465 0.0021 -0.1642 -0.2280
H24 2.960 4.661 -3.401 0.0995 0.2063 -0.0295
H25 1.377 3.443 0.713 0.0212 0.0039 -0.0322

Bond to hydrogen, length, relaxed length, force on H away from its neighbour:
O1–H16 2.035 1.816 -0.0718
C2–H17 1.736 2.072 0.1879
C2–H18 2.336 2.057 -0.0514
C3–H19 2.187 2.062 -0.0309
C4–H20 2.289 2.061 -0.0525
C4–H21 1.997 2.059 0.0235
C10–H22 2.027 2.044 0.0105
C11–H23 1.639 2.041 0.2804
C14–H24 1.686 2.039 0.2305
C15–H25 2.154 2.046 -0.0283